Deprotonation enthalpies (computed, isolated molecules, 298.15 K, machine-learned potential, ±0.5 kcal/mol)

CCCNCC

ion formed	atom	deprotonation enthalpy (kcal/mol)
CCC[N-]CC	N	389.0

CCCNCC(=O)O

ion formed	atom	deprotonation enthalpy (kcal/mol)
CCCNCC(=O)[O-]	O	341.1
CCCN[CH-]C(=O)O	C	367.6

CCCNCC(=O)OC

ion formed	atom	deprotonation enthalpy (kcal/mol)
CCCN[CH-]C(=O)OC	C	370.1
CCC[N-]CC(=O)OC	N	383.8